Calculated electron affinities of radicals (gas phase, 298.15 K, machine-learned potential, ±1.9 kJ/mol)

radical	anion	electron affinity (kJ/mol)
[NH]CCCCCS	[NH-]CCCCCS	96.7
Cc1ccc(C[NH])nn1	Cc1ccc(C[NH-])nn1	122.5
NCCCCC[S]	NCCCCC[S-]	214.5
N#C[CH]NC(N)=S	N#C[CH-]NC(N)=S	216.2
N#CC([NH])C[N+](=O)[O-]	N#CC([NH-])C[N+](=O)[O-]	228.3
CC(=O)[CH]C(O)C(F)F	CC(=O)[CH-]C(O)C(F)F	240.8
COC(=O)[C](C)C#N	COC(=O)[C-](C)C#N	243.7
[CH2]C(=O)CC(O)C(F)F	[CH2-]C(=O)CC(O)C(F)F	248.5
CC(=O)CC([O])C(F)F	CC(=O)CC([O-])C(F)F	283.8
N#CCNC([NH])=S	N#CCNC([NH-])=S	313.4
N#CC[N]C(N)=S	N#CC[N-]C(N)=S	332.8